Computed positions (Å), a relaxed molecule. Atoms in the order of the SMILES, hydrogens last

atom x y z
C1 1.886 -0.308 3.263
C2 1.512 0.800 2.632
C3 0.377 0.840 1.663
O4 -0.566 1.724 2.158
C5 -1.768 1.784 1.371
C6 -2.502 0.483 1.362
C7 -2.625 -0.282 0.275
O8 -2.145 0.099 -0.932
C9 -1.972 -0.970 -1.852
O10 0.814 1.346 0.398
C11 1.136 0.462 -0.586
C12 1.510 -0.862 -0.363
C13 1.822 -1.677 -1.450
C14 1.775 -1.187 -2.746
C15 1.417 0.144 -2.957
C16 1.095 0.963 -1.888
H17 1.372 -1.247 3.099
H18 2.708 -0.311 3.963
H19 2.015 1.745 2.794
H20 -0.057 -0.153 1.505
H21 -2.358 2.563 1.847
H22 -1.524 2.091 0.357
H23 -2.938 0.124 2.284
H24 -3.143 -1.235 0.296
H25 -1.661 -0.525 -2.790
H26 -1.194 -1.653 -1.507
H27 -2.910 -1.512 -1.992
H28 1.594 -1.251 0.640
H29 2.116 -2.702 -1.270
H30 2.025 -1.825 -3.582
H31 1.384 0.543 -3.962
H32 0.802 1.993 -2.034

Bonds of each atom but hydrogen, with their lengths:
C1: C2 1.329, H17 1.083, H18 1.080
C2: C1 1.329, C3 1.493, H19 1.083
C3: C2 1.493, O4 1.384, O10 1.431, H20 1.095
O4: C3 1.384, C5 1.438
C5: O4 1.438, C6 1.494, H21 1.087, H22 1.087
C6: C5 1.494, C7 1.335, H23 1.081
C7: C6 1.335, O8 1.354, H24 1.085
O8: C7 1.354, C9 1.421
C9: O8 1.421, H25 1.084, H26 1.091, H27 1.092
O10: C3 1.431, C11 1.361
C11: O10 1.361, C12 1.394, C16 1.396
C12: C11 1.394, C13 1.394, H28 1.079
C13: C12 1.394, C14 1.386, H29 1.081
C14: C13 1.386, C15 1.394, H30 1.081
C15: C14 1.394, C16 1.385, H31 1.082
C16: C11 1.396, C15 1.385, H32 1.081

Double bonds: C1=C2, C6=C7
Aromatic bonds: C11:C12, C11:C16, C12:C13, C13:C14, C14:C15, C15:C16

C3 [C@@H]: H20, O4, O10 clockwise seen from C2
C6=C7 Z: C5 and O8 on the same side

SMILES: C=C[C@@H](OC/C=C\OC)Oc1ccccc1